**Calculated bonds broken and formed (gas phase, 298.15 K, bond dissociation enthalpies in kJ/mol, machine-learned potential, ±2 kJ/mol)**

C#CC=CC=NCC#N + hydrogen chloride (Cl) -> N#CCN=CC=CCl + acetylene (C#C): ΔH 58 kJ/mol
  broken: C-C in C#CC=CC=NCC#N 581, Cl-H in hydrogen chloride (Cl) 431
  formed: C-Cl in N#CCN=CC=CCl 397, C-H in acetylene (C#C) 557